A distorted molecule: calculated positions (bohr), displacements from the relaxed shape (bohr), forces (hartree/bohr, ±0.00018) and work on the way back, half of force times distance (hartree); atoms in the order of the SMILES, hydrogens last

# CCc1cccc(Cc2ccc(Cl)cc2)c1

Positions:
C1 -4.331 -5.216 0.409
C2 -4.251 -3.746 2.703
C3 -1.981 -2.445 2.991
C4 -0.285 -3.875 4.623
C5 2.718 -2.690 5.082
C6 3.026 -0.665 4.059
C7 1.100 1.012 2.511
C8 1.972 3.643 1.171
C9 1.598 3.539 -1.351
C10 0.106 4.968 -2.880
C11 0.120 5.127 -5.270
C12 1.151 3.321 -6.767
Cl13 1.425 2.925 -10.020
C14 2.862 1.706 -5.718
C15 2.826 1.406 -3.223
C16 -0.958 -0.357 2.012
H17 -3.570 -3.939 -1.474
H18 -6.116 -6.140 -0.192
H19 -2.995 -6.647 0.571
H20 -4.947 -4.817 4.208
H21 -5.810 -2.281 2.766
H22 -0.354 -5.635 5.377
H23 4.013 -3.641 6.188
H24 4.992 0.664 4.218
H25 3.698 4.100 1.760
H26 0.161 5.099 1.950
H27 -0.788 6.706 -1.776
H28 -1.262 6.604 -6.418
H29 3.796 -0.001 -6.593
H30 4.097 -0.057 -1.837
H31 -2.559 0.974 1.114

Displacements:
C1 -0.054 -0.025 0.159
C2 0.029 -0.050 -0.018
C3 -0.225 0.044 -0.228
C4 -0.360 -0.151 -0.040
C5 0.280 -0.047 0.058
C6 0.020 -0.351 0.118
C7 -0.108 0.062 0.016
C8 0.179 0.178 -0.115
C9 -0.032 0.142 0.210
C10 -0.078 -0.185 0.002
C11 0.068 0.013 0.240
C12 -0.243 0.035 0.055
Cl13 0.172 -0.291 0.071
C14 0.018 0.205 -0.165
C15 -0.120 -0.160 -0.289
C16 0.200 -0.196 -0.140
H17 0.250 0.022 -0.137
H18 -0.002 -0.093 -0.089
H19 -0.131 0.040 0.261
H20 -0.183 0.131 -0.078
H21 -0.075 -0.044 0.125
H22 0.007 -0.101 -0.131
H23 0.171 -0.029 0.039
H24 0.144 0.137 -0.009
H25 0.008 0.045 -0.088
H26 -0.331 0.200 -0.043
H27 0.073 0.128 0.076
H28 -0.188 0.126 0.109
H29 -0.073 -0.090 0.017
H30 0.043 -0.223 0.100
H31 0.000 0.167 0.103

Forces:
C1 -0.0046 0.0215 -0.1053
C2 -0.1079 0.0519 -0.0149
C3 0.1180 -0.1044 0.1165
C4 0.0822 0.1069 -0.0379
C5 -0.1465 -0.1709 0.0418
C6 0.0696 0.2789 -0.1099
C7 0.0872 -0.0444 0.0237
C8 -0.1486 -0.0279 0.1156
C9 0.0215 -0.0887 -0.1867
C10 -0.0142 0.0819 0.1890
C11 -0.0800 0.0483 -0.1992
C12 0.0387 -0.0023 -0.0368
Cl13 -0.0213 0.0212 -0.0097
C14 0.0156 -0.0834 0.0119
C15 0.0313 0.0260 0.1700
C16 -0.0868 0.1273 -0.0588
H17 -0.0236 -0.0344 0.0525
H18 0.0066 0.0121 0.0095
H19 0.0272 -0.0295 -0.0010
H20 0.0098 -0.0224 0.0321
H21 0.0085 -0.0074 -0.0130
H22 -0.0212 -0.0500 0.0205
H23 0.0207 -0.0220 0.0198
H24 -0.0465 -0.0450 0.0012
H25 0.0685 0.0232 0.0291
H26 0.0616 -0.0304 -0.0140
H27 0.0099 -0.0364 -0.0230
H28 0.0388 -0.0364 0.0361
H29 -0.0110 0.0316 -0.0078
H30 -0.0344 0.0357 -0.0540
H31 0.0310 -0.0306 0.0028

Work:
C1 0.0085
C2 0.0027
C3 0.0289
C4 0.0221
C5 0.0153
C6 0.0547
C7 0.0059
C8 0.0224
C9 0.0262
C10 0.0068
C11 0.0263
C12 0.0058
Cl13 0.0053
C14 0.0094
C15 0.0285
C16 0.0170
H17 0.0069
H18 0.0010
H19 0.0025
H20 0.0036
H21 0.0010
H22 -0.0011
H23 -0.0025
H24 0.0064
H25 0.0005
H26 0.0129
H27 0.0028
H28 0.0040
H29 0.0011
H30 0.0074
H31 0.0024

Sum of the work: 0.3349 hartree. Energy above the relaxed shape: 0.3618 hartree